**Calculated proton affinities of COC(=O)C(C)CO (isolated molecules, 298.15 K, machine-learned potential, ±0.02 eV)**

ion formed: atom | proton affinity (eV)
- COC(=[OH+])C(C)CO: O | 9.054
- C[OH+]C(=O)C(C)CO: O | 8.394